Calculated conformers (gas phase, atoms numbered as in the SMILES, hydrogens last, from a machine-learned potential, ±0.004 eV)

C=C/C=C\c1ccncc1

conformer: shape, energy above the lowest (eV)
- 1: C1-C2-C3-C4 -176°; C3-C4-C5-C6 -142°, 0.000
- 2: C1-C2-C3-C4 -41°; C3-C4-C5-C6 138°, 0.173

FC(F)[C@H](Cl)CCc1ccc(Cl)cc1

- 1: F1-C2-C4-Cl5 -171°; C2-C4-C6-C7 -173°; C4-C6-C7-C8 177°; C6-C7-C8-C9 87°, 0.000
- 2: F1-C2-C4-Cl5 63°; C2-C4-C6-C7 -173°; C4-C6-C7-C8 59°; C6-C7-C8-C9 -101°, 0.001
- 3: F1-C2-C4-Cl5 -164°; C2-C4-C6-C7 -69°; C4-C6-C7-C8 -61°; C6-C7-C8-C9 -67°, 0.016
- 4: F1-C2-C4-Cl5 -66°; C2-C4-C6-C7 74°; C4-C6-C7-C8 -60°; C6-C7-C8-C9 115°, 0.021
- 5: F1-C2-C4-Cl5 -68°; C2-C4-C6-C7 56°; C4-C6-C7-C8 178°; C6-C7-C8-C9 87°, 0.022

N#CCCC(=O)OP(=O)(O)O

- 1: C2-C3-C4-C5 -179°; C3-C4-C5-O6 1°; C4-C5-O7-P8 169°; C5-O7-P8-O9 -76°; O7-P8-O10-H16 116°; hydrogen bond O11-H···O6 2.09 Å, 0.000
- 2: C2-C3-C4-C5 -179°; C3-C4-C5-O6 0°; C4-C5-O7-P8 173°; C5-O7-P8-O9 168°; O7-P8-O10-H16 -45°; hydrogen bond O10-H···O6 1.92 Å, 0.013
- 3: C2-C3-C4-C5 -68°; C3-C4-C5-O6 -10°; C4-C5-O7-P8 173°; C5-O7-P8-O9 170°; O7-P8-O10-H16 -46°; hydrogen bond O10-H···O6 1.96 Å, 0.029
- 4: C2-C3-C4-C5 -179°; C3-C4-C5-O6 -1°; C4-C5-O7-P8 166°; C5-O7-P8-O9 -72°; O7-P8-O10-H16 -72°; hydrogen bond O11-H···O6 2.14 Å, 0.066